# Calculated bond dissociation enthalpies (gas phase, 298.15 K, ±0.4 kcal/mol)

## NC=CC(N)=O

bond,radicals formed,bond dissociation enthalpy (kcal/mol)
C-H,NC=[C]C(N)=O + [H] (hydrogen atom),114.6
C-N,[NH2] (amino radical) + [CH]=CC(N)=O,110.4
N-H,[NH]C(=O)C=CN + [H] (hydrogen atom),109.8
C-H,N[C]=CC(N)=O + [H] (hydrogen atom),109.4
C-C,[CH]=CN + N[C]=O,108.7
C-N,NC=C[C]=O + [NH2] (amino radical),98.9
N-H,[NH]C=CC(N)=O + [H] (hydrogen atom),93.3

## NC=CC1CCC1

bond,radicals formed,bond dissociation enthalpy (kcal/mol)
C-H,NC=[C]C1CCC1 + [H] (hydrogen atom),109.6
C-H,N[C]=CC1CCC1 + [H] (hydrogen atom),106.6
C-C,[CH]=CN + [CH]1CCC1,102.8
C-N,[NH2] (amino radical) + [CH]=CC1CCC1,101.6
C-H,NC=CC1[CH]CC1 + [H] (hydrogen atom),100.5
C-H,NC=CC1C[CH]C1 + [H] (hydrogen atom),100.5
N-H,[NH]C=CC1CCC1 + [H] (hydrogen atom),86.2
C-H,NC=C[C]1CCC1 + [H] (hydrogen atom),83.2

## NC=CCl

bond,radicals formed,bond dissociation enthalpy (kcal/mol)
C-H,NC=[C]Cl + [H] (hydrogen atom),113.2
C-H,N[C]=CCl + [H] (hydrogen atom),108.1
C-N,[NH2] (amino radical) + [CH]=CCl,105.1
C-Cl,[CH]=CN + [Cl] (chlorine atom),98.3
N-H,[NH]C=CCl + [H] (hydrogen atom),88.7